Enthalpies of homolysis (computed, isolated molecules, 298.15 K, ±2 kJ/mol):

CCc1ccnc(F)c1:

| bond | radicals formed | enthalpy of homolysis (kJ/mol) |
| --- | --- | --- |
| C-F | CCc1c[c]ncc1 + [F] (fluorine atom) | 529.3 |
| C-H | CCc1[c]c(F)ncc1 + [H] (hydrogen atom) | 480.9 |
| C-H | CCc1[c]cnc(F)c1 + [H] (hydrogen atom) | 479.5 |
| C-H | CCc1c[c]nc(F)c1 + [H] (hydrogen atom) | 454.7 |
| C-C | [CH2]C (ethyl radical) + Fc1c[c]ccn1 | 432.4 |
| C-H | [CH2]Cc1ccnc(F)c1 + [H] (hydrogen atom) | 426.1 |
| C-H | C[CH]c1ccnc(F)c1 + [H] (hydrogen atom) | 368.5 |
| C-C | [CH3] (methyl radical) + [CH2]c1ccnc(F)c1 | 330.6 |

CN(C)CSCCc1ccccc1:

| bond | radicals formed | enthalpy of homolysis (kJ/mol) |
| --- | --- | --- |
| C-H | CN(C)CSCCc1cc[c]cc1 + [H] (hydrogen atom) | 472.2 |
| C-H | CN(C)CSCCc1[c]cccc1 + [H] (hydrogen atom) | 471.0 |
| C-H | CN(C)CSCCc1c[c]ccc1 + [H] (hydrogen atom) | 470.4 |
| C-C | [CH2]CSCN(C)C + [c]1ccccc1 (phenyl radical) | 431.6 |
| C-H | CN(C)CS[CH]Cc1ccccc1 + [H] (hydrogen atom) | 399.1 |
| C-H | [CH2]N(C)CSCCc1ccccc1 + [H] (hydrogen atom) | 386.7 |
| C-H | CN(C)[CH]SCCc1ccccc1 + [H] (hydrogen atom) | 373.1 |
| C-H | CN(C)CSC[CH]c1ccccc1 + [H] (hydrogen atom) | 361.7 |
| C-N | [CH3] (methyl radical) + C[N]CSCCc1ccccc1 | 333.9 |
| C-S | CN(C)C[S] + [CH2]Cc1ccccc1 | 312.4 |
| C-N | C[N]C + [CH2]SCCc1ccccc1 | 310.9 |
| C-C | [CH2]SCN(C)C + [CH2]c1ccccc1 (benzyl radical) | 297.7 |
| C-S | [CH2]N(C)C + [S]CCc1ccccc1 | 284.3 |